# Conformers (computed, gas phase, atoms numbered as in the SMILES, hydrogens last, ±0.004 eV)

## CC(=O)[C@H]1CC[C@H](C(F)F)C1

conformer: shape, energy above the lowest (eV)
- 1: C1-C2-C4-C5 85°; C6-C7-C8-F9 -176°, 0.000
- 2: C1-C2-C4-C5 158°; C6-C7-C8-F9 -60°, 0.035
- 3: C1-C2-C4-C5 -73°; C6-C7-C8-F9 -178°, 0.106

## CC(=O)[C@H]1CC[C@@H](C(F)F)C1

- 1: C1-C2-C4-C5 86°; C6-C7-C8-F9 -60°, 0.000
- 2: C1-C2-C4-C5 168°; C6-C7-C8-F9 -64°, 0.053
- 3: C1-C2-C4-C5 156°; C6-C7-C8-F9 -64°, 0.054
- 4: C1-C2-C4-C5 168°; C6-C7-C8-F9 62°, 0.073

## CC(=O)[C@H]1CC[C@@H](C2CCC2)C1

- 1: C1-C2-C4-C5 86°; C6-C7-C8-C9 -69°, 0.000
- 2: C1-C2-C4-C5 169°; C6-C7-C8-C9 -173°, 0.000
- 3: C1-C2-C4-C5 161°; C6-C7-C8-C9 -177°, 0.002
- 4: C1-C2-C4-C5 159°; C6-C7-C8-C9 -173°, 0.003
- 5: C1-C2-C4-C5 69°; C6-C7-C8-C9 -70°, 0.005

## CC(=O)[C@H]1CC[C@H](C=O)C1

- 1: C1-C2-C4-C5 87°; C6-C7-C8-O9 -110°, 0.000
- 2: C1-C2-C4-C5 88°; C6-C7-C8-O9 -106°, 0.002
- 3: C1-C2-C4-C5 167°; C6-C7-C8-O9 -113°, 0.004
- 4: C1-C2-C4-C5 75°; C6-C7-C8-O9 -4°, 0.028
- 5: C1-C2-C4-C5 64°; C6-C7-C8-O9 1°, 0.066

## CC(=O)[C@H]1CC[C@@H](C=O)C1

- 1: C1-C2-C4-C5 180°; C6-C7-C8-O9 130°, 0.000
- 2: C1-C2-C4-C5 74°; C6-C7-C8-O9 -10°, 0.010
- 3: C1-C2-C4-C5 86°; C6-C7-C8-O9 -116°, 0.024
- 4: C1-C2-C4-C5 -168°; C6-C7-C8-O9 119°, 0.046

## CC(=O)[C@H]1CC[C@H](CCl)C1

- 1: C1-C2-C4-C5 85°; C6-C7-C8-Cl9 -57°, 0.000
- 2: C1-C2-C4-C5 73°; C6-C7-C8-Cl9 64°, 0.013
- 3: C1-C2-C4-C5 160°; C6-C7-C8-Cl9 -180°, 0.018
- 4: C1-C2-C4-C5 156°; C6-C7-C8-Cl9 -60°, 0.023
- 5: C1-C2-C4-C5 77°; C6-C7-C8-Cl9 -179°, 0.038